Computed proton affinities (gas phase, 298.15 K, ±0.02 eV):

**CC(C)(C)N1CCC(C=O)CC1=O**

ion formed: atom, proton affinity (eV)
CC(C)(C)N1CCC(C=O)CC1=[OH+]: O, 9.712
CC(C)(C)N1CCC(C=[OH+])CC1=O: O, 8.211

**CC(C)(C)N1CCC(CO)CC1=O**

CC(C)(C)N1CCC(CO)CC1=[OH+]: O, 9.863

**CC(C)(C)N1CCC(Cc2ccccc2)CC1=O**

CC(C)(C)N1CCC(Cc2ccccc2)CC1=[OH+]: O, 9.829